Reaction energies (calculated, isolated molecules, 298.15 K, ±3 kJ/mol):

reaction: ΔH (kJ/mol)
N#Cc1ccc2c(C3CC3)c[nH]c2c1 + [H][H] → CC(C)c1c[nH]c2cc(C#N)ccc12: -153.6
N#Cc1ccc2c(C3CC3)c[nH]c2c1 + ClCl → N#Cc1ccc2c(C3CC3)c(Cl)[nH]c2c1 + Cl: -115.9